# Proton affinities (computed, gas phase, 298.15 K, ±0.4 kcal/mol)

## OB(O)C[SiH3]

ion formed: atom, proton affinity (kcal/mol)
OB([OH2+])C[SiH3]: O, 182.7

## [SiH3]C[SiH2]S

[SiH3]C[SiH2][SH2+]: S, 187.6